**Computed vibrations (isolated molecules, harmonic)**

C1C[C@@H]2CCS[C@@H]2O1, C6H10OS:

Vibrational wavenumbers, cm⁻¹: 73, 180, 266, 341, 402, 446, 517, 630, 706, 729, 756, 824, 884, 907, 944, 960, 978, 999, 1038, 1052, 1085, 1115, 1165, 1197, 1228, 1236, 1249, 1298, 1305, 1330, 1335, 1358, 1376, 1390, 1486, 1493, 1497, 1526, 3019, 3044, 3057, 3065, 3079, 3097, 3106, 3119, 3123, 3133
Zero-point energy: 407.6 kJ/mol
Entropy at 298.15 K (vibrations below 60 cm^-1 counted as 60): 348.2 J/(mol K)
Rotational constants (GHz): 2.970, 1.723, 1.274

NC(=O)c1cccc(NC(=O)CO)c1, C9H10N2O3:

Vibrational wavenumbers, cm⁻¹: 32, 48, 71, 97, 103, 154, 180, 248, 258, 285, 327, 349, 385, 417, 470, 493, 515, 539, 573, 595, 627, 677, 683, 706, 759, 766, 821, 917, 930, 950, 974, 984, 1000, 1016, 1089, 1093, 1116, 1147, 1184, 1204, 1256, 1270, 1320, 1351, 1378, 1386, 1392, 1472, 1487, 1516, 1582, 1629, 1647, 1658, 1753, 1757, 3072, 3126, 3174, 3201, 3220, 3249, 3594, 3604, 3738, 3859
Zero-point energy: 493.3 kJ/mol
Entropy at 298.15 K (vibrations below 60 cm^-1 counted as 60): 480.6 J/(mol K)
Rotational constants (GHz): 1.383, 0.366, 0.292

O=C[C@@H](/C=C\c1ccncc1)C1CC1, C12H13NO:

Vibrational wavenumbers, cm⁻¹: 29, 55, 61, 81, 89, 140, 175, 204, 255, 308, 384, 388, 402, 449, 487, 519, 568, 667, 685, 738, 769, 783, 814, 834, 859, 871, 899, 942, 969, 981, 988, 1000, 1008, 1011, 1056, 1079, 1093, 1095, 1099, 1117, 1136, 1177, 1202, 1218, 1225, 1241, 1247, 1265, 1283, 1299, 1367, 1416, 1422, 1436, 1449, 1476, 1518, 1532, 1595, 1644, 1689, 1774, 2918, 3084, 3141, 3145, 3148, 3152, 3163, 3172, 3177, 3192, 3208, 3233, 3245
Zero-point energy: 583.4 kJ/mol
Entropy at 298.15 K (vibrations below 60 cm^-1 counted as 60): 477.9 J/(mol K)
Rotational constants (GHz): 1.158, 0.399, 0.369

CCO[C@@H]1O[C@H](C(=O)OC)CCS1, C8H14O4S:

Vibrational wavenumbers, cm⁻¹: 50, 61, 72, 84, 118, 123, 161, 187, 221, 242, 261, 281, 338, 357, 372, 426, 458, 495, 570, 612, 634, 689, 757, 807, 826, 859, 892, 916, 939, 1014, 1021, 1052, 1057, 1094, 1130, 1148, 1168, 1179, 1184, 1192, 1217, 1246, 1282, 1305, 1314, 1331, 1348, 1376, 1394, 1402, 1406, 1435, 1467, 1478, 1480, 1493, 1497, 1506, 1512, 1537, 1789, 3007, 3048, 3053, 3056, 3062, 3066, 3076, 3078, 3110, 3131, 3132, 3134, 3143, 3177
Zero-point energy: 587.0 kJ/mol
Entropy at 298.15 K (vibrations below 60 cm^-1 counted as 60): 492.0 J/(mol K)
Rotational constants (GHz): 0.896, 0.678, 0.488

C=CCO/C=C\CO, C6H10O2:

Vibrational wavenumbers, cm⁻¹: 22, 58, 82, 109, 186, 272, 316, 331, 385, 438, 544, 625, 714, 766, 928, 934, 944, 954, 961, 1004, 1024, 1058, 1111, 1141, 1187, 1220, 1264, 1311, 1318, 1360, 1386, 1408, 1451, 1466, 1505, 1520, 1695, 1719, 3028, 3054, 3103, 3111, 3144, 3155, 3167, 3200, 3240, 3838
Zero-point energy: 399.3 kJ/mol
Entropy at 298.15 K (vibrations below 60 cm^-1 counted as 60): 402.6 J/(mol K)
Rotational constants (GHz): 4.239, 0.881, 0.832

NNC[C@@H](CS(N)(=O)=O)n1cnnn1, C4H11N7O2S:

Vibrational wavenumbers, cm⁻¹: 47, 52, 68, 80, 87, 136, 160, 197, 226, 277, 293, 321, 355, 369, 446, 458, 482, 488, 503, 510, 593, 678, 717, 738, 786, 823, 872, 874, 896, 935, 953, 986, 1003, 1038, 1059, 1098, 1113, 1140, 1170, 1172, 1192, 1201, 1238, 1260, 1295, 1307, 1326, 1356, 1378, 1410, 1422, 1454, 1479, 1494, 1512, 1518, 1585, 1684, 2966, 3078, 3092, 3106, 3145, 3291, 3439, 3547, 3559, 3576, 3674
Zero-point energy: 513.1 kJ/mol
Entropy at 298.15 K (vibrations below 60 cm^-1 counted as 60): 496.2 J/(mol K)
Rotational constants (GHz): 0.679, 0.594, 0.375